**Bond lengths and angles of COBCCCO, calculated (gas phase, atoms numbered as in the SMILES, hydrogens last)**

| bond | length (Å) |
| --- | --- |
| C1-O2 | 1.415 |
| O2-B3 | 1.353 |
| B3-C4 | 1.577 |
| C4-C5 | 1.533 |
| C5-C6 | 1.511 |
| C6-O7 | 1.430 |
| C1-H8 | 1.090 |
| C1-H9 | 1.089 |
| C1-H10 | 1.088 |
| B3-H11 | 1.200 |
| C4-H12 | 1.093 |
| C4-H13 | 1.093 |
| C5-H14 | 1.091 |
| C5-H15 | 1.092 |
| C6-H16 | 1.092 |
| C6-H17 | 1.094 |
| O7-H18 | 0.958 |

| angle | value (degrees) |
| --- | --- |
| C1-O2-B3 | 120.7 |
| O2-B3-C4 | 116.8 |
| B3-C4-C5 | 111.1 |
| C4-C5-C6 | 110.3 |
| C5-C6-O7 | 107.0 |